# Reaction thermochemistry (computed, isolated molecules, 298.15 K, machine-learned potential, ±0.03 eV)

{"reaction": "C#CC(N)C(=O)OCCl + ClCl (chlorine) -> C#CC(N)(Cl)C(=O)OCCl + Cl (hydrogen chloride)", "type": "chlorination of a saturated carbon", "heat_of_reaction_ev": -1.242, "delta_g_ev": -1.189}
{"reaction": "C#CC(N)C(=O)OCCl + C (methane) -> C#CC (propyne) + NCC(=O)OCCl", "type": "exchange of groups with methane", "heat_of_reaction_ev": 0.020, "delta_g_ev": -0.057}
{"reaction": "C#CC(N)C(=O)OCCl + ClCl (chlorine) -> C#CC(N)C(=O)OC(Cl)Cl + Cl (hydrogen chloride)", "type": "chlorination of a saturated carbon", "heat_of_reaction_ev": -1.082, "delta_g_ev": -1.045}
{"reaction": "C#CC(N)C(=O)OCCl + O (water) -> C#CC(N)C(=O)OCO + Cl (hydrogen chloride)", "type": "exchange of chlorine for hydroxyl", "heat_of_reaction_ev": -0.127, "delta_g_ev": -0.078}
{"reaction": "FC(F)c1csc(Cl)c1 + O[N+](=O)[O-] (nitric acid) -> O=[N+]([O-])c1sc(Cl)cc1C(F)F + O (water)", "type": "nitration of the aromatic ring with nitric acid", "heat_of_reaction_ev": -1.008, "delta_g_ev": -0.938}
{"reaction": "FC(F)c1csc(Cl)c1 + ClCl (chlorine) -> FC(F)c1csc(Cl)c1Cl + Cl (hydrogen chloride)", "type": "chlorination of the aromatic ring", "heat_of_reaction_ev": -1.139, "delta_g_ev": -1.117}
{"reaction": "FC(F)c1csc(Cl)c1 + ClCl (chlorine) -> FC(F)c1cc(Cl)sc1Cl + Cl (hydrogen chloride)", "type": "chlorination of the aromatic ring", "heat_of_reaction_ev": -1.057, "delta_g_ev": -1.042}
{"reaction": "FC(F)c1csc(Cl)c1 + ClCl (chlorine) -> FC(F)(Cl)c1csc(Cl)c1 + Cl (hydrogen chloride)", "type": "chlorination of a saturated carbon", "heat_of_reaction_ev": -1.280, "delta_g_ev": -1.240}